## Bond lengths and angles (computed, isolated molecules, atoms numbered as in the SMILES, hydrogens last)

### CO[C@H](N)C(=O)NCc1ccccc1

| bond | length (Å) |
| --- | --- |
| C1-O2 | 1.418 |
| O2-C3 | 1.403 |
| C3-N4 | 1.444 |
| C3-C5 | 1.533 |
| C5=O6 | 1.222 |
| C5-N7 | 1.345 |
| N7-C8 | 1.451 |
| C8-C9 | 1.507 |
| C9:C10 | 1.397 |
| C10:C11 | 1.388 |
| C11:C12 | 1.393 |
| C12:C13 | 1.389 |
| C13:C14 | 1.393 |
| C14:C9 | 1.391 |

| angle | value (degrees) |
| --- | --- |
| C1-O2-C3 | 112.7 |
| O2-C3-N4 | 110.9 |
| O2-C3-C5 | 108.6 |
| N4-C3-C5 | 113.1 |
| C3-C5-O6 | 119.5 |
| C3-C5-N7 | 115.9 |
| O6-C5-N7 | 124.6 |
| C5-N7-C8 | 122.0 |
| N7-C8-C9 | 112.9 |
| C8-C9-C10 | 119.9 |
| C8-C9-C14 | 120.9 |
| C10-C9-C14 | 119.2 |
| C9-C10-C11 | 120.3 |
| C10-C11-C12 | 120.2 |

### COC(=O)c1cc(N(C)O)c(NC(=O)C2CCCCC2)nc1C#N

| bond | length (Å) |
| --- | --- |
| C1-O2 | 1.434 |
| O2-C3 | 1.330 |
| C3=O4 | 1.207 |
| C3-C5 | 1.487 |
| C5:C6 | 1.399 |
| C6:C7 | 1.374 |
| C7-N8 | 1.433 |
| N8-C9 | 1.462 |
| N8-O10 | 1.440 |
| C7:C11 | 1.425 |
| C11-N12 | 1.375 |
| N12-C13 | 1.406 |
| C13=O14 | 1.212 |
| C13-C15 | 1.506 |
| C15-C16 | 1.525 |
| C16-C17 | 1.525 |
| C17-C18 | 1.525 |
| C18-C19 | 1.525 |
| C19-C20 | 1.524 |
| C11:N21 | 1.326 |
| N21:C22 | 1.339 |
| C22-C23 | 1.446 |
| C23#N24 | 1.157 |
| C22:C5 | 1.392 |
| C20-C15 | 1.536 |

| angle | value (degrees) |
| --- | --- |
| C1-O2-C3 | 115.1 |
| O2-C3-O4 | 124.4 |
| O2-C3-C5 | 112.7 |
| O4-C3-C5 | 123.0 |
| C3-C5-C6 | 117.1 |
| C3-C5-C22 | 126.5 |
| C6-C5-C22 | 116.4 |
| C5-C6-C7 | 121.2 |
| C6-C7-N8 | 116.7 |
| C6-C7-C11 | 117.9 |
| N8-C7-C11 | 125.3 |
| C7-N8-C9 | 112.3 |
| C7-N8-O10 | 109.5 |
| C9-N8-O10 | 106.5 |

### Cc1ccc(CO/C=C/CO)cc1

| bond | length (Å) |
| --- | --- |
| C1-C2 | 1.502 |
| C2:C3 | 1.393 |
| C3:C4 | 1.391 |
| C4:C5 | 1.390 |
| C5-C6 | 1.506 |
| C6-O7 | 1.422 |
| O7-C8 | 1.354 |
| C8=C9 | 1.336 |
| C9-C10 | 1.492 |
| C10-O11 | 1.425 |
| C5:C12 | 1.393 |
| C12:C13 | 1.388 |
| C13:C2 | 1.396 |

| angle | value (degrees) |
| --- | --- |
| C1-C2-C3 | 120.9 |
| C1-C2-C13 | 120.9 |
| C3-C2-C13 | 118.1 |
| C2-C3-C4 | 120.9 |
| C3-C4-C5 | 120.6 |
| C4-C5-C6 | 120.8 |
| C4-C5-C12 | 118.8 |
| C6-C5-C12 | 120.4 |
| C5-C6-O7 | 113.1 |
| C6-O7-C8 | 116.6 |
| O7-C8-C9 | 128.5 |
| C8-C9-C10 | 120.6 |
| C9-C10-O11 | 112.1 |
| C5-C12-C13 | 120.4 |

### COc1ccc(C(=O)CC(=O)C(C)(C)C)cc1

| bond | length (Å) |
| --- | --- |
| C1-O2 | 1.417 |
| O2-C3 | 1.352 |
| C3:C4 | 1.401 |
| C4:C5 | 1.377 |
| C5:C6 | 1.403 |
| C6-C7 | 1.482 |
| C7=O8 | 1.217 |
| C7-C9 | 1.523 |
| C9-C10 | 1.528 |
| C10=O11 | 1.212 |
| C10-C12 | 1.529 |
| C12-C13 | 1.537 |
| C12-C14 | 1.529 |
| C12-C15 | 1.526 |
| C6:C16 | 1.393 |
| C16:C17 | 1.393 |
| C17:C3 | 1.392 |

| angle | value (degrees) |
| --- | --- |
| C1-O2-C3 | 117.2 |
| O2-C3-C4 | 115.6 |
| O2-C3-C17 | 124.3 |
| C4-C3-C17 | 120.1 |
| C3-C4-C5 | 119.9 |
| C4-C5-C6 | 120.7 |
| C5-C6-C7 | 118.5 |
| C5-C6-C16 | 118.9 |
| C7-C6-C16 | 122.6 |
| C6-C7-O8 | 121.4 |
| C6-C7-C9 | 118.5 |
| O8-C7-C9 | 120.1 |
| C7-C9-C10 | 114.1 |
| C9-C10-O11 | 119.4 |